# Isomers, calculated (isolated molecules, 298.15 K)

## C11H19NO3 (±0.2 kcal/mol)

isomer: ΔH relative to the lowest isomer listed (kcal/mol)
COC(=O)[C@@H]1C[C@@H]2CNCC[C@H]2C[C@H]1O: 0.0
COC(=O)[C@@H]1C[C@H]2CNCC[C@@H]2C[C@@H]1O: 1.7
COC(=O)[C@@H]1C[C@H]2CNCC[C@@H]2C[C@H]1O: 4.5
COC(=O)[C@@H]1C[C@@H]2CNCC[C@@H]2C[C@H]1O: 10.8

## C4H4BrClO2 (±0.18 kcal/mol)

O=C1O[C@@H](Cl)C[C@@H]1Br: 0.0
O=C1O[C@@H](Cl)C[C@H]1Br: 1.0

## C11H17NO5S (±0.8 kcal/mol)

CC(=O)[C@@]1(O)[C@@H](C(=O)O)O[C@@H]2CCCNC[C@@]21S: 0.0
C=CN1C[C@@H](S(C)(=O)=O)[C@@H]2CCO[C@@]21C(=O)OC: 22.4